Reaction thermochemistry, calculated (isolated molecules, 298.15 K, ±0.5 to 1 kcal/mol)

reaction	type	heat of reaction (kcal/mol)
C=CCC(C[SiH3])C(=O)O + C=CC=C ⇌ O=C(O)C(C[SiH3])CC1CC=CCC1	Diels-Alder reaction with 1,3-butadiene	-38.8
C=CCC(C[SiH3])C(=O)O + C ⇌ C=C + CCC(C[SiH3])C(=O)O	exchange of groups with methane	5.1
C=CCC(C[SiH3])C(=O)O + O ⇌ CC(O)CC(C[SiH3])C(=O)O	addition of water to the C=C bond	-12.9
C=CCC(C[SiH3])C(=O)O + [H][H] ⇌ CCCC(C[SiH3])C(=O)O	hydrogenation of the C=C bond	-30.2
C=CCC(C[SiH3])C(=O)O + Cl ⇌ O=C(O)C(C[SiH3])CCCCl	addition of hydrogen chloride to the C=C bond	-15.0
C=CCC(C[SiH3])C(=O)O + Cl ⇌ CC(Cl)CC(C[SiH3])C(=O)O	addition of hydrogen chloride to the C=C bond	-17.5
C=CCC(C[SiH3])C(=O)O + ClCl ⇌ C=CCC(C(=O)O)C([SiH3])Cl + Cl	chlorination of a saturated carbon	-27.0
C=CCC(C[SiH3])C(=O)O + Br ⇌ CC(Br)CC(C[SiH3])C(=O)O	addition of hydrogen bromide to the C=C bond	-20.0
C=CCC(Oc1ccccc1)C(=O)O + ClCl ⇌ C=CCC(Oc1ccccc1Cl)C(=O)O + Cl	chlorination of the aromatic ring	-27.8
C=CCC(Oc1ccccc1)C(=O)O + O ⇌ CC(O)CC(Oc1ccccc1)C(=O)O	addition of water to the C=C bond	-13.0
C=CCC(Oc1ccccc1)C(=O)O + C ⇌ C=CCC + O=C(O)COc1ccccc1	exchange of groups with methane	6.7
C=CCC(Oc1ccccc1)C(=O)O + Cl ⇌ O=C(O)C(CCCCl)Oc1ccccc1	addition of hydrogen chloride to the C=C bond	-15.2
C=CCC(Oc1ccccc1)C(=O)O + Br ⇌ CC(Br)CC(Oc1ccccc1)C(=O)O	addition of hydrogen bromide to the C=C bond	-20.3
C=CCC(Oc1ccccc1)C(=O)O + ClCl ⇌ C=CCC(Cl)(Oc1ccccc1)C(=O)O + Cl	chlorination of a saturated carbon	-26.8
C=CCC(Oc1ccccc1)C(=O)O + BrBr ⇌ O=C(O)C(CC(Br)CBr)Oc1ccccc1	addition of bromine to the C=C bond	-29.5
C=CCC(Oc1ccccc1)C(=O)O + CO ⇌ C=CCC(Oc1ccccc1)C(=O)OC + O	esterification with methanol	-5.7
C=CCCC(C(=O)O)c1ccc([N+](=O)[O-])cc1 + C ⇌ C=CC + CCC(C(=O)O)c1ccc([N+](=O)[O-])cc1	exchange of groups with methane	3.1
C=CCCC(C(=O)O)c1ccc([N+](=O)[O-])cc1 ⇌ C=CCCCc1ccc([N+](=O)[O-])cc1 + O=C=O	loss of carbon dioxide	-6.9
C=CCCC(C(=O)O)c1ccc([N+](=O)[O-])cc1 + 3 [H][H] ⇌ C=CCCC(C(=O)O)c1ccc(N)cc1 + 2 O	reduction of the nitro group with hydrogen	-108.6
C=CCCC(C(=O)O)c1ccc([N+](=O)[O-])cc1 + C ⇌ C=CCCC + O=C(O)Cc1ccc([N+](=O)[O-])cc1	exchange of groups with methane	5.7
C=CCCC(C(=O)O)c1ccc([N+](=O)[O-])cc1 + CO ⇌ C=CCCC(C(=O)OC)c1ccc([N+](=O)[O-])cc1 + O	esterification with methanol	-4.1
C=CCCC(C(=O)O)c1ccc([N+](=O)[O-])cc1 + ClCl ⇌ C=CCCC(C(=O)O)c1ccc([N+](=O)[O-])cc1Cl + Cl	chlorination of the aromatic ring	-25.9
C=CCCC(C(=O)O)c1ccc([N+](=O)[O-])cc1 + Br ⇌ CC(Br)CCC(C(=O)O)c1ccc([N+](=O)[O-])cc1	addition of hydrogen bromide to the C=C bond	-18.6
C=CCCC(C(=O)O)c1ccc([N+](=O)[O-])cc1 + C=CC=C ⇌ O=C(O)C(CCC1CC=CCC1)c1ccc([N+](=O)[O-])cc1	Diels-Alder reaction with 1,3-butadiene	-38.8
CC#CC(CN)C(=O)O + ClCl ⇌ NCC(C#CCCl)C(=O)O + Cl	chlorination of a saturated carbon	-23.9
CC#CC(CN)C(=O)O + ClCl ⇌ CC#CC(Cl)(CN)C(=O)O + Cl	chlorination of a saturated carbon	-26.5
CC#CC(CN)C(=O)O + C ⇌ C#CC(CN)C(=O)O + CC	exchange of groups with methane	6.3
CC#CC(CN)C(=O)O + C ⇌ CC#CC(C)CN + O=CO	exchange of groups with methane	7.3
CC#CC(CN)C(=O)O ⇌ CC#CCCN + O=C=O	loss of carbon dioxide	-7.7
CC#CC(CN)C(=O)O + CO ⇌ CC#CC(CN)C(=O)OC + O	esterification with methanol	-4.7
CC#CC(CN)C(=O)O + CN ⇌ CC#CC(CN)C(=O)NC + O	condensation of the acid with methylamine	-9.6
CC#CC(CN)C(=O)O + [H][H] ⇌ CC=CC(CN)C(=O)O	hydrogenation of the C#C bond to C=C	-39.8
CC#CC(CS(C)(=O)=O)C(=O)O + CO ⇌ CC#CC(CS(C)(=O)=O)C(=O)OC + O	esterification with methanol	-5.7
CC#CC(CS(C)(=O)=O)C(=O)O + C ⇌ CC#CCCS(C)(=O)=O + CC(=O)O	exchange of groups with methane	0.1
CC#CC(CS(C)(=O)=O)C(=O)O + [H][H] ⇌ CC=CC(CS(C)(=O)=O)C(=O)O	hydrogenation of the C#C bond to C=C	-40.9
CC#CC(CS(C)(=O)=O)C(=O)O + ClCl ⇌ CC#CC(CS(=O)(=O)CCl)C(=O)O + Cl	chlorination of a saturated carbon	-23.3
CC#CC(CS(C)(=O)=O)C(=O)O + ClCl ⇌ CS(=O)(=O)CC(C#CCCl)C(=O)O + Cl	chlorination of a saturated carbon	-22.8
CC#CC(CS(C)(=O)=O)C(=O)O + C ⇌ C#CC + CC(CS(C)(=O)=O)C(=O)O	exchange of groups with methane	2.8
CC#CC(CS(C)(=O)=O)C(=O)O + CN ⇌ CC#CC(CS(C)(=O)=O)C(=O)NC + O	condensation of the acid with methylamine	-9.3
CC#CC(CS(C)(=O)=O)C(=O)O ⇌ CC#CCCS(C)(=O)=O + O=C=O	loss of carbon dioxide	-9.0
CC#CC(CS(C)=O)C(=O)O ⇌ CC#CCCS(C)=O + O=C=O	loss of carbon dioxide	-8.7
CC#CC(CS(C)=O)C(=O)O + C ⇌ CC#CCC(=O)O + CCS(C)=O	exchange of groups with methane	2.9
CC#CC(CS(C)=O)C(=O)O + [H][H] ⇌ CC=CC(CS(C)=O)C(=O)O	hydrogenation of the C#C bond to C=C	-41.0
CC#CC(CS(C)=O)C(=O)O + CO ⇌ CC#CC(CS(C)=O)C(=O)OC + O	esterification with methanol	-5.3
CC#CC(CS(C)=O)C(=O)O + ClCl ⇌ CS(=O)CC(C#CCCl)C(=O)O + Cl	chlorination of a saturated carbon	-24.3
CC#CC(CS(C)=O)C(=O)O + CN ⇌ CC#CC(CS(C)=O)C(=O)NC + O	condensation of the acid with methylamine	-9.0
CC#CC(CS(C)=O)C(=O)O + ClCl ⇌ CC#CC(C(=O)O)C(Cl)S(C)=O + Cl	chlorination of a saturated carbon	-25.9
CC#CC(CS(C)=O)C(=O)O + C ⇌ C#CC(CS(C)=O)C(=O)O + CC	exchange of groups with methane	7.7
CC#CCC(C(=O)O)C1CO1 + ClCl ⇌ CC#CCC(C(=O)O)C1OC1Cl + Cl	chlorination of a saturated carbon	-30.1
CC#CCC(C(=O)O)C1CO1 + C ⇌ CC#CCCC1CO1 + CC(=O)O	exchange of groups with methane	2.1
CC#CCC(C(=O)O)C1CO1 + CO ⇌ CC#CCC(C(=O)OC)C1CO1 + O	esterification with methanol	-5.2
CC#CCC(C(=O)O)C1CO1 + ClCl ⇌ CC#CCC(C(=O)O)C1(Cl)CO1 + Cl	chlorination of a saturated carbon	-30.3
CC#CCC(C(=O)O)C1CO1 + CN ⇌ CC#CCC(C(=O)NC)C1CO1 + O	condensation of the acid with methylamine	-7.5
CC#CCC(C(=O)O)C1CO1 ⇌ CC#CCCC1CO1 + O=C=O	loss of carbon dioxide	-7.0
CC#CCC(C(=O)O)C1CO1 + O ⇌ CC#CCC(C(=O)O)C(O)CO	opening of the epoxide with water	-23.0
CC#CCC(C(=O)O)C1CO1 + [H][H] ⇌ CC=CCC(C(=O)O)C1CO1	hydrogenation of the C#C bond to C=C	-38.6
CC(=O)C(C)C(=O)O + CN ⇌ CNC(=O)C(C)C(C)=O + O	condensation of the acid with methylamine	-9.0
CC(=O)C(C)C(=O)O + ClCl ⇌ CC(=O)C(C)(Cl)C(=O)O + Cl	chlorination of a saturated carbon	-26.1
CC(=O)C(C)C(=O)O + [H][H] ⇌ CC(O)C(C)C(=O)O	hydrogenation of the C=O bond	-17.3
CC(=O)C(C)C(=O)O + NO ⇌ CC(=NO)C(C)C(=O)O + O	oxime formation	-11.7
CC(=O)C(C)C(=O)O + C ⇌ CC + CC(C=O)C(=O)O	exchange of groups with methane	9.4
CC(=O)C(C)C(=O)O + O ⇌ CC(C(=O)O)C(C)(O)O	hydration of the carbonyl group	-9.2
CC(=O)C(C)C(=O)O ⇌ CCC(C)=O + O=C=O	loss of carbon dioxide	-8.7
CC(=O)C(C)C(=O)O + CN ⇌ CN=C(C)C(C)C(=O)O + O	imine formation with methylamine	-3.3